# Conformers (calculated, isolated molecules, atoms numbered as in the SMILES, hydrogens last, ±0.1 kcal/mol)

## O[C@H]1CC[C@@H](S)c2c1ccnc2COc1nnc[nH]1

{"conformer": "1", "shape": "H20-O1-C2-C3 -59°; C4-C5-S6-H27 81°; N11-C12-C13-O14 60°; C12-C13-O14-C15 74°; C13-O14-C15-N16 8°", "delta_e_kcal_per_mol": 0.00}
{"conformer": "2", "shape": "H20-O1-C2-C3 -56°; C4-C5-S6-H27 82°; N11-C12-C13-O14 107°; C12-C13-O14-C15 -78°; C13-O14-C15-N16 -169°; hydrogen bond N19-H···N11 2.07 Å", "delta_e_kcal_per_mol": 2.47}
{"conformer": "3", "shape": "H20-O1-C2-C3 56°; C4-C5-S6-H27 -79°; N11-C12-C13-O14 -99°; C12-C13-O14-C15 -118°; C13-O14-C15-N16 -3°", "delta_e_kcal_per_mol": 2.48}
{"conformer": "4", "shape": "H20-O1-C2-C3 -62°; C4-C5-S6-H27 82°; N11-C12-C13-O14 110°; C12-C13-O14-C15 178°; C13-O14-C15-N16 -5°", "delta_e_kcal_per_mol": 2.79}
{"conformer": "5", "shape": "H20-O1-C2-C3 -62°; C4-C5-S6-H27 -69°; N11-C12-C13-O14 134°; C12-C13-O14-C15 -69°; C13-O14-C15-N16 3°", "delta_e_kcal_per_mol": 4.01}

## CC(=O)CC[SiH2]N

{"conformer": "1", "shape": "C1-C2-C4-C5 -175°; C2-C4-C5-Si6 -54°; C4-C5-Si6-N7 105°; C5-Si6-N7-H17 -67°", "delta_e_kcal_per_mol": 0.00}
{"conformer": "2", "shape": "C1-C2-C4-C5 -167°; C2-C4-C5-Si6 76°; C4-C5-Si6-N7 -39°; C5-Si6-N7-H17 -53°", "delta_e_kcal_per_mol": 0.37}
{"conformer": "3", "shape": "C1-C2-C4-C5 -93°; C2-C4-C5-Si6 -65°; C4-C5-Si6-N7 74°; C5-Si6-N7-H17 -68°; hydrogen bond N7-H···O3 2.27 Å", "delta_e_kcal_per_mol": 1.81}
{"conformer": "4", "shape": "C1-C2-C4-C5 -179°; C2-C4-C5-Si6 179°; C4-C5-Si6-N7 -60°; C5-Si6-N7-H17 -62°", "delta_e_kcal_per_mol": 2.02}
{"conformer": "5", "shape": "C1-C2-C4-C5 172°; C2-C4-C5-Si6 -74°; C4-C5-Si6-N7 -61°; C5-Si6-N7-H17 -65°", "delta_e_kcal_per_mol": 2.24}

## C=Cc1nc2ccc(Cl)cc2[nH]1

{"conformer": "1", "shape": "C1-C2-C3-N4 180°", "delta_e_kcal_per_mol": 0.00}
{"conformer": "2", "shape": "C1-C2-C3-N4 0°", "delta_e_kcal_per_mol": 0.35}

## NBCN

{"conformer": "1", "shape": "H5-N1-B2-C3 178°; N1-B2-C3-N4 9°; B2-C3-N4-H10 71°", "delta_e_kcal_per_mol": 0.00}
{"conformer": "2", "shape": "H5-N1-B2-C3 0°; N1-B2-C3-N4 0°; B2-C3-N4-H10 -58°", "delta_e_kcal_per_mol": 2.58}
{"conformer": "3", "shape": "H5-N1-B2-C3 4°; N1-B2-C3-N4 -141°; B2-C3-N4-H10 -167°", "delta_e_kcal_per_mol": 2.98}
{"conformer": "4", "shape": "H5-N1-B2-C3 2°; N1-B2-C3-N4 -157°; B2-C3-N4-H10 55°", "delta_e_kcal_per_mol": 3.50}